## Bond lengths and angles, calculated (gas phase, atoms numbered as in the SMILES, hydrogens last)

### CC(C)(C)[C@H]1CC[C@@H](C2CC2)[C@H](C(=O)O)C1

bond	length (Å)
C1-C2	1.529
C2-C3	1.531
C2-C4	1.530
C2-C5	1.550
C5-C6	1.531
C6-C7	1.527
C7-C8	1.528
C8-C9	1.510
C9-C10	1.500
C10-C11	1.507
C8-C12	1.539
C12-C13	1.512
C13=O14	1.204
C13-O15	1.353
C12-C16	1.529
C16-C5	1.533
C11-C9	1.501
C1-H17	1.090
C1-H18	1.091
C1-H19	1.090
C3-H20	1.089
C3-H21	1.091
C3-H22	1.091
C4-H23	1.089
C4-H24	1.092
C4-H25	1.091
C5-H26	1.096
C6-H27	1.093
C6-H28	1.090
C7-H29	1.095
C7-H30	1.092
C8-H31	1.092
C9-H32	1.082
C10-H33	1.079
C10-H34	1.081
C11-H35	1.079
C11-H36	1.081
C12-H37	1.095
O15-H38	0.965
C16-H39	1.088
C16-H40	1.092

angle	value (degrees)
C1-C2-C3	108.8
C1-C2-C4	108.7
C1-C2-C5	112.5
C3-C2-C4	107.6
C3-C2-C5	109.7
C4-C2-C5	109.5
C2-C5-C6	113.9
C2-C5-C16	113.1
C6-C5-C16	109.5
C5-C6-C7	111.4
C6-C7-C8	112.3
C7-C8-C9	112.1
C7-C8-C12	109.9
C9-C8-C12	110.8

### CC(C)(C)[C@H]1CC[C@H](S(C)(=O)=O)[C@H]([N+](=O)[O-])C1

bond	length (Å)
C1-C2	1.529
C2-C3	1.531
C2-C4	1.531
C2-C5	1.550
C5-C6	1.532
C6-C7	1.529
C7-C8	1.525
C8-S9	1.804
S9-C10	1.764
S9=O11	1.436
S9=O12	1.436
C8-C13	1.521
C13-N14	1.508
N14=O15	1.224
N14-O16	1.216
C13-C17	1.529
C17-C5	1.531
C1-H18	1.091
C1-H19	1.090
C1-H20	1.090
C3-H21	1.089
C3-H22	1.092
C3-H23	1.090
C4-H24	1.091
C4-H25	1.090
C4-H26	1.089
C5-H27	1.098
C6-H28	1.088
C6-H29	1.094
C7-H30	1.091
C7-H31	1.088
C8-H32	1.096
C10-H33	1.083
C10-H34	1.088
C10-H35	1.086
C13-H36	1.086
C17-H37	1.092
C17-H38	1.087

angle	value (degrees)
C1-C2-C3	108.9
C1-C2-C4	108.9
C1-C2-C5	112.3
C3-C2-C4	107.7
C3-C2-C5	109.4
C4-C2-C5	109.5
C2-C5-C6	114.2
C2-C5-C17	113.0
C6-C5-C17	108.6
C5-C6-C7	111.8
C6-C7-C8	110.2
C7-C8-S9	114.7
C7-C8-C13	115.2
S9-C8-C13	114.2

### CC(C)(C)[C@H]1CC[C@@H](S(C)(=O)=O)[C@H]([N+](=O)[O-])C1

bond	length (Å)
C1-C2	1.531
C2-C3	1.530
C2-C4	1.529
C2-C5	1.549
C5-C6	1.530
C6-C7	1.528
C7-C8	1.529
C8-S9	1.799
S9-C10	1.767
S9=O11	1.436
S9=O12	1.436
C8-C13	1.524
C13-N14	1.523
N14=O15	1.222
N14-O16	1.218
C13-C17	1.520
C17-C5	1.530
C1-H18	1.089
C1-H19	1.091
C1-H20	1.091
C3-H21	1.092
C3-H22	1.089
C3-H23	1.090
C4-H24	1.091
C4-H25	1.090
C4-H26	1.090
C5-H27	1.099
C6-H28	1.090
C6-H29	1.089
C7-H30	1.092
C7-H31	1.091
C8-H32	1.090
C10-H33	1.086
C10-H34	1.086
C10-H35	1.088
C13-H36	1.090
C17-H37	1.092
C17-H38	1.086

angle	value (degrees)
C1-C2-C3	107.6
C1-C2-C4	109.0
C1-C2-C5	109.5
C3-C2-C4	108.9
C3-C2-C5	109.6
C4-C2-C5	112.1
C2-C5-C6	114.0
C2-C5-C17	112.8
C6-C5-C17	108.5
C5-C6-C7	111.9
C6-C7-C8	114.3
C7-C8-S9	113.7
C7-C8-C13	112.8
S9-C8-C13	107.8

### CC(C)[C@H]1C[C@H](C(F)(F)F)CC[C@H]1C(F)(F)F

bond	length (Å)
C1-C2	1.530
C2-C3	1.530
C2-C4	1.552
C4-C5	1.537
C5-C6	1.529
C6-C7	1.508
C7-F8	1.341
C7-F9	1.340
C7-F10	1.340
C6-C11	1.525
C11-C12	1.522
C12-C13	1.530
C13-C14	1.510
C14-F15	1.343
C14-F16	1.341
C14-F17	1.339
C13-C4	1.547
C1-H18	1.090
C1-H19	1.088
C1-H20	1.092
C2-H21	1.093
C3-H22	1.083
C3-H23	1.090
C3-H24	1.092
C4-H25	1.094
C5-H26	1.087
C5-H27	1.093
C6-H28	1.093
C11-H29	1.089
C11-H30	1.093
C12-H31	1.091
C12-H32	1.089
C13-H33	1.095

angle	value (degrees)
C1-C2-C3	106.8
C1-C2-C4	113.1
C3-C2-C4	111.5
C2-C4-C5	114.0
C2-C4-C13	116.1
C5-C4-C13	105.5
C4-C5-C6	112.4
C5-C6-C7	110.7
C5-C6-C11	110.8
C7-C6-C11	111.2
C6-C7-F8	111.6
C6-C7-F9	112.3
C6-C7-F10	111.7
F8-C7-F9	107.0